**Computed bonds broken and formed (isolated molecules, 298.15 K, bond dissociation enthalpies in kcal/mol, ±0.5 kcal/mol)**

COC(=O)CC(O)C#N + N → COC(=O)CC(N)(O)C#N + [H][H]: ΔH 10.5 kcal/mol
  broken: C-H in COC(=O)CC(O)C#N 86.1, N-H in N 107.2
  formed: C-N in COC(=O)CC(N)(O)C#N 78.7, H-H in [H][H] 104.1

BCC(=C)C + S → CS + BCC=C: ΔH 8.6 kcal/mol
  broken: C-C in BCC(=C)C 99.3, S-H in S 90.9
  formed: C-S in CS 74.4, C-H in BCC=C 107.2

C=Cc1coc(F)n1 + N → C=CN + Fc1ncco1: ΔH 10.7 kcal/mol
  broken: C-C in C=Cc1coc(F)n1 125.3, N-H in N 107.2
  formed: C-N in C=CN 102.1, C-H in Fc1ncco1 119.7